Heats of reaction (calculated, isolated molecules, 298.15 K, ±3 kJ/mol):

reaction	reaction enthalpy (kJ/mol)
NCc1ccc(O)cn1 + chlorine (ClCl) = NCc1ccc(O)c(Cl)n1 + hydrogen chloride (Cl)	-138.8
NCc1ccc(O)cn1 + chlorine (ClCl) = NC(Cl)c1ccc(O)cn1 + hydrogen chloride (Cl)	-147.6
NCc1ccc(O)cn1 + nitric acid (O[N+](=O)[O-]) = NCc1cc([N+](=O)[O-])c(O)cn1 + water (O)	-132.3
NCc1ccc(O)cn1 + chlorine (ClCl) = NCc1ncc(O)cc1Cl + hydrogen chloride (Cl)	-120.1
NCc1ccc(O)cn1 + nitric acid (O[N+](=O)[O-]) = NCc1ncc(O)cc1[N+](=O)[O-] + water (O)	-110.8
O=[N+]([O-])N1CCOC(O)C1 = O=C1CN([N+](=O)[O-])CCO1 + hydrogen ([H][H])	43.1
O=[N+]([O-])N1CCOC(O)C1 + chlorine (ClCl) = O=[N+]([O-])N1CC(O)OCC1Cl + hydrogen chloride (Cl)	-127.7
O=[N+]([O-])N1CCOC(O)C1 + chlorine (ClCl) = O=[N+]([O-])N1CC(O)OC(Cl)C1 + hydrogen chloride (Cl)	-127.7
O=[N+]([O-])N1CCOC(O)C1 = O=[N+]([O-])N1C=COCC1 + water (O)	52.3